Enthalpies of isomers (calculated, gas phase, 298.15 K)

**C10H9ClF3N (±0.2 kcal/mol)**

isomer,relative enthalpy (kcal/mol)
C/N=C(/CC(F)(F)F)c1ccc(Cl)cc1,0.3
C/N=C(\CC(F)(F)F)c1ccc(Cl)cc1,0.0

**C13H19N (±0.2 kcal/mol)**

isomer,relative enthalpy (kcal/mol)
CC(C)(C)C/C=C\c1cccc(N)c1,2.2
CC(C)(C)C/C=C/c1cccc(N)c1,0.0

**C14H12 (±0.2 kcal/mol)**

isomer,relative enthalpy (kcal/mol)
C(=C/c1ccccc1)/c1ccccc1,3.0
C(=C\c1ccccc1)/c1ccccc1,0.0

**C6H6BrNO2 (±0.2 kcal/mol)**

isomer,relative enthalpy (kcal/mol)
C=C[C@H]1C(=O)NC(=O)[C@H]1Br,1.2
C=C[C@H]1C(=O)NC(=O)[C@@H]1Br,0.0

**C4H6O2 (±0.16 kcal/mol)**

isomer,relative enthalpy (kcal/mol)
C[C@H]1O[C@@H]1C=O,0.0
C[C@H]1O[C@H]1C=O,1.4

**C7H12BNO3 (±0.5 kcal/mol)**

isomer,relative enthalpy (kcal/mol)
C=C[C@H](N/C=C\B(O)O)[C@H]1CO1,37.7
C=C[C@H](N/C=C/[C@H]1CO1)B(O)O,42.9
C=C[C@H](N/C=C\C(C)=O)B(O)O,6.3
C=C[C@H](N/C=C\B(O)O)C(C)=O,9.3
CC(=O)N/C=C\[C@H]1C[C@H]1B(O)O,0.0
N#C[C@](O)(CC1CCC1)B(O)O,11.1

**C20H23NO2S (±0.3 kcal/mol)**

isomer,relative enthalpy (kcal/mol)
CC(=O)[C@H]1CCC[C@@H](NC(=O)c2ccc3ccccc3c2)SCC1,0.0
CC(=O)[C@H]1CCC[C@H](NC(=O)c2ccc3ccccc3c2)SCC1,0.8

**C3H4FN (±0.2 kcal/mol)**

isomer,relative enthalpy (kcal/mol)
N#CCCF,0.0
NCC#CF,55.3
C[C@H](F)C#N,1.3
N=C/C=C/F,17.0
[C-]#[N+]CCF,23.2
FC[C@H]1C=N1,43.4